Proton affinities (calculated, isolated molecules, 298.15 K, ±0.5 kcal/mol):

NC(=O)CBC1CCC1

ion formed: atom, proton affinity (kcal/mol)
NC(=[OH+])CBC1CCC1: O, 215.7

O=C(O)C(O)C(=O)OCc1ccccc1

O=C(O)C(O)C(=[OH+])OCc1ccccc1: O, 202.8
O=C(O)C([OH2+])C(=O)OCc1ccccc1: O, 195.2

CC(O)(C#N)c1cccs1

CC(O)(C#[NH+])c1cccs1: N, 189.8

C=C(C)C1C(=O)NC1c1ccc(F)cc1

C=C(C)C1C(=[OH+])NC1c1ccc(F)cc1: O, 209.5

CC(CBr)CC#N

CC(CBr)CC#[NH+]: N, 191.3

COC(Br)CCCl

C[OH+]C(Br)CCCl: O, 190.2

c1n[nH]c2c1CSCC2

c1[nH+][nH]c2c1CSCC2: N, 219.0
c1n[nH]c2c1C[SH+]CC2: S, 200.2

CC(=O)NCNS(=O)(=O)CC(N)=O

CC(=O)NCNS(=O)(=O)CC(N)=[OH+]: O, 217.7
CC(=[OH+])NCNS(=O)(=O)CC(N)=O: O, 217.3

CC#CC=C=CSC

CC#CC=C=C[SH+]C: S, 198.8

NC1CCN(CO)CC1

NC1CC[NH+](CO)CC1: N, 231.0